## Electron affinities of radicals (calculated, isolated molecules, 298.15 K, from a machine-learned potential, ±0.6 kcal/mol)

radical	anion	electron affinity (kcal/mol)
[CH2]C(=O)c1ccc2ccc(CC)nc2c1	[CH2-]C(=O)c1ccc2ccc(CC)nc2c1	49.8
[CH2]C(=O)c1cc2cccc(C(=O)O)c2[nH]1	[CH2-]C(=O)c1cc2cccc(C(=O)O)c2[nH]1	56.6
NC(=S)[N]c1ccc(F)cc1	NC(=S)[N-]c1ccc(F)cc1	67.3
[NH]C(=S)Nc1ccc(F)cc1	[NH-]C(=S)Nc1ccc(F)cc1	73.9
CC(=O)C1=Cc2cccc(C(=O)O)c2[N]1	CC(=O)c1cc2cccc(C(=O)O)c2[n-]1	85.2
CC(=O)c1cc2cccc(C([O])=O)c2[nH]1	CC(=O)c1cc2cccc(C(=O)[O-])c2[nH]1	93.6